Relaxed molecules, calculated positions (Å). Atoms in no particular order

14
C4H7BrO2
H 2.139 1.672 0.122
H -0.036 -2.215 0.785
H 0.534 2.363 0.459
H 1.093 2.167 -1.221
H -2.412 -0.614 0.026
C 0.497 0.379 -0.245
Br 1.609 -0.780 -1.529
H -1.354 -1.571 -1.045
O -0.791 0.386 -0.702
C 1.112 1.742 -0.222
H -1.016 -1.223 1.898
C -0.500 -1.243 0.943
O 0.510 -0.232 0.978
C -1.385 -0.833 -0.247

Bonds of each atom but hydrogen, with their lengths:
C6: Br7 2.056, O9 1.367, C10 1.496, O13 1.367
Br7: C6 2.056
O9: C6 1.367, C14 1.430
C10: H1 1.085, H3 1.088, H4 1.086, C6 1.496
C12: H2 1.089, H11 1.086, O13 1.429, C14 1.539
O13: C6 1.367, C12 1.429
C14: H5 1.085, H8 1.087, O9 1.430, C12 1.539

SMILES: CC1(Br)OCCO1

Atoms in the order of the SMILES: C10, C6, Br7, O13, C12, C14, O9

30
C11H13NO4S
H -3.072 -1.042 2.710
C -2.439 0.078 0.370
H -0.841 2.196 -2.748
O 2.910 -0.096 0.770
C -0.727 1.360 -0.759
H -2.319 0.322 -1.756
H -1.769 -0.309 3.649
H 0.808 -1.872 1.557
H -3.326 -0.538 0.317
H 0.581 2.679 -1.824
C 0.970 -1.822 0.482
C -0.737 1.169 1.650
C 0.723 0.799 -2.750
C -0.096 1.849 -2.036
C -0.163 1.653 0.481
H 0.790 -2.792 0.027
S 2.676 -1.425 0.299
H 3.694 -2.184 -1.802
O 1.473 0.119 -1.808
O 0.749 0.579 -3.918
C -1.883 0.376 1.615
O 3.448 -2.524 0.796
C 2.946 -1.473 -1.477
H 0.361 -1.038 0.042
H 0.743 2.242 0.532
N 2.385 -0.772 -2.380
H -3.217 0.617 3.278
H -0.278 1.403 2.602
C -2.518 -0.121 2.883
C -1.871 0.566 -0.801

Bonds of each atom but hydrogen, with their lengths:
C2: H9 1.081, C21 1.396, C30 1.390
O4: S17 1.429
C5: C14 1.506, C15 1.393, C30 1.393
C11: H8 1.088, H16 1.086, S17 1.761, H24 1.086
C12: C15 1.389, C21 1.394, H28 1.082
C13: C14 1.511, O19 1.383, O20 1.189
C14: H3 1.087, C5 1.506, H10 1.092, C13 1.511
C15: C5 1.393, C12 1.389, H25 1.082
S17: O4 1.429, C11 1.761, O22 1.432, C23 1.797
O19: C13 1.383, N26 1.397
O20: C13 1.189
C21: C2 1.396, C12 1.394, C29 1.503
O22: S17 1.432
C23: S17 1.797, H18 1.082, N26 1.273
N26: O19 1.397, C23 1.273
C29: H1 1.089, H7 1.088, C21 1.503, H27 1.091
C30: C2 1.390, C5 1.393, H6 1.083

Double bonds: O4=S17, C13=O20, S17=O22, C23=N26
Aromatic bonds: C2:C21, C2:C30, C5:C15, C5:C30, C12:C15, C12:C21

N26=C23 Z: O19 and S17 on the same side

SMILES: Cc1ccc(CC(=O)O/N=C\S(C)(=O)=O)cc1

Atoms in the order of the SMILES: C29, C21, C12, C15, C5, C14, C13, O20, O19, N26, C23, S17, C11, O4, O22, C30, C2